Conformers (calculated, gas phase, atoms numbered as in the SMILES, hydrogens last, ±0.1 kcal/mol)

Fc1ccc(/C=C\C=C\C(F)F)cc1:

conformer: shape | energy above the lowest (kcal/mol)
1: C4-C5-C6-C7 42°; C6-C7-C8-C9 -174°; C8-C9-C10-F11 123° | 0.00
2: C4-C5-C6-C7 -42°; C6-C7-C8-C9 -40°; C8-C9-C10-F11 126° | 3.82
3: C4-C5-C6-C7 42°; C6-C7-C8-C9 41°; C8-C9-C10-F11 121° | 4.32

Cc1ccc([C@@H]2C=C(c3ccncc3)C2)cc1:

1: C4-C5-C6-C7 44°; C7-C8-C9-C10 176° | 0.00
2: C4-C5-C6-C7 45°; C7-C8-C9-C10 2° | 0.04

C#CCC/C(CCO)=N/O:

1: C2-C3-C4-C5 -179°; C3-C4-C5-C6 -177°; C4-C5-C6-C7 100°; C5-C6-C7-O8 -63°; C6-C7-O8-H20 174° | 0.00
2: C2-C3-C4-C5 -62°; C3-C4-C5-C6 -60°; C4-C5-C6-C7 101°; C5-C6-C7-O8 80°; C6-C7-O8-H20 -34°; hydrogen bond O8-H···O10 1.95 Å | 0.53
3: C2-C3-C4-C5 175°; C3-C4-C5-C6 -77°; C4-C5-C6-C7 -91°; C5-C6-C7-O8 -59°; C6-C7-O8-H20 -13°; hydrogen bond O8-H···O10 2.02 Å | 0.54
4: C2-C3-C4-C5 -65°; C3-C4-C5-C6 88°; C4-C5-C6-C7 89°; C5-C6-C7-O8 57°; C6-C7-O8-H20 18°; hydrogen bond O8-H···O10 2.05 Å | 0.57
5: C2-C3-C4-C5 180°; C3-C4-C5-C6 -176°; C4-C5-C6-C7 97°; C5-C6-C7-O8 -177°; C6-C7-O8-H20 -69° | 0.74

C#CCC/C(CCO)=N\O:

1: C2-C3-C4-C5 61°; C3-C4-C5-C6 -104°; C4-C5-C6-C7 174°; C5-C6-C7-O8 65°; C6-C7-O8-H20 -64°; hydrogen bond O8-H···N9 2.16 Å | 0.00
2: C2-C3-C4-C5 -178°; C3-C4-C5-C6 99°; C4-C5-C6-C7 -178°; C5-C6-C7-O8 63°; C6-C7-O8-H20 -66°; hydrogen bond O8-H···N9 2.18 Å | 0.63
3: C2-C3-C4-C5 -61°; C3-C4-C5-C6 103°; C4-C5-C6-C7 86°; C5-C6-C7-O8 67°; C6-C7-O8-H20 -36° | 1.63
4: C2-C3-C4-C5 177°; C3-C4-C5-C6 -99°; C4-C5-C6-C7 -88°; C5-C6-C7-O8 -68°; C6-C7-O8-H20 39° | 2.12

C1CC[C@@H]2SC[C@@H]3NCC[C@@H]3[C@@H]2C1:

1: S5 on C4 axial; C11 on C12 equatorial; C3 on C4 equatorial; N8 on C7 axial; C10 on C11 equatorial; C13 on C12 axial | 0.00
2: differs in other angles | 1.90
3: differs in other angles | 6.37
4: differs in other angles | 7.12

C1CC[C@@H]2SC[C@@H]3NCC[C@H]3[C@@H]2C1:

conformer: shape; energy above the lowest (kcal/mol)
1: differs in other angles; 0.00
2: differs in other angles; 0.25
3: differs in other angles; 1.81